Enthalpies of homolysis of CN(C)C1CCN(C(C)(C)C)CC1, computed (gas phase, 298.15 K, ±0.6 kcal/mol)

bond	radicals formed	enthalpy of homolysis (kcal/mol)
C-N	methyl radical, [CH3] + C[N]C1CCN(C(C)(C)C)CC1	77.1
C-N	C[N]C + CC(C)(C)N1CC[CH]CC1	78.1
C-N	CN(C)C1CC[N]CC1 + tert-butyl radical, C[C](C)C	75.9
C-C	C[C](C)N1CCC(N(C)C)CC1 + methyl radical, [CH3]	80.9
C-H	[CH2]N(C)C1CCN(C(C)(C)C)CC1 + hydrogen atom, [H]	92.4
C-H	CN(C)[C]1CCN(C(C)(C)C)CC1 + hydrogen atom, [H]	92.0
C-H	CN(C)C1[CH]CN(C(C)(C)C)CC1 + hydrogen atom, [H]	100.2
C-H	CN(C)C1C[CH]N(C(C)(C)C)CC1 + hydrogen atom, [H]	91.1
C-H	[CH2]C(C)(C)N1CCC(N(C)C)CC1 + hydrogen atom, [H]	101.2